## Conformers (calculated, gas phase, atoms numbered as in the SMILES, hydrogens last, from a machine-learned potential, ±0.004 eV)

### CSc1nc(OC(=O)n2cnnc2SC(C)(C)C)oc1CN(C)C

conformer,shape,energy above the lowest (eV)
1,C1-S2-C3-N4 59°; N4-C5-O6-C7 -104°; C5-O6-C7-O8 1°; O6-C7-N9-C10 -1°; N12-C13-S14-C15 2°,0.000
2,C1-S2-C3-N4 -50°; N4-C5-O6-C7 -100°; C5-O6-C7-O8 1°; O6-C7-N9-C10 178°; N12-C13-S14-C15 1°,0.058
3,C1-S2-C3-N4 57°; N4-C5-O6-C7 104°; C5-O6-C7-O8 0°; O6-C7-N9-C10 -178°; N12-C13-S14-C15 -2°,0.061
4,C1-S2-C3-N4 -47°; N4-C5-O6-C7 98°; C5-O6-C7-O8 -1°; O6-C7-N9-C10 178°; N12-C13-S14-C15 3°,0.076
5,C1-S2-C3-N4 52°; N4-C5-O6-C7 -91°; C5-O6-C7-O8 -7°; O6-C7-N9-C10 176°; N12-C13-S14-C15 83°,0.120

### CO[C@](Cl)(C#N)CNc1nnc(C#N)c(C)n1

conformer,shape,energy above the lowest (eV)
1,C1-O2-C3-Cl4 67°; O2-C3-C7-N8 62°; C3-C7-N8-C9 95°; C7-N8-C9-N10 -171°,0.000
2,C1-O2-C3-Cl4 68°; O2-C3-C7-N8 62°; C3-C7-N8-C9 96°; C7-N8-C9-N10 -171°,0.001
3,C1-O2-C3-Cl4 66°; O2-C3-C7-N8 179°; C3-C7-N8-C9 -93°; C7-N8-C9-N10 173°,0.025
4,C1-O2-C3-Cl4 67°; O2-C3-C7-N8 177°; C3-C7-N8-C9 -96°; C7-N8-C9-N10 -11°,0.035
5,C1-O2-C3-Cl4 64°; O2-C3-C7-N8 -58°; C3-C7-N8-C9 -102°; C7-N8-C9-N10 168°,0.039

### C1C[C@H]2CC[C@@H]3CCNC[C@]23C1

conformer,shape,energy above the lowest (eV)
1,C5 on C6 equatorial; C12 on C11 equatorial; C3 on C11 axial,0.000
2,C5 on C6 axial; C12 on C11 axial; C3 on C11 equatorial,0.035
3,differs in other angles,0.113
4,differs in other angles,0.120

### C1C[C@H]2CC[C@@H]3CCNC[C@@]23C1

conformer,shape,energy above the lowest (eV)
1,C5 on C6 equatorial; C12 on C11 axial; C3 on C11 equatorial,0.000
2,differs in other angles,0.076
3,differs in other angles,0.095